Enthalpies of isomers, computed (isolated molecules, 298.15 K, ±0.2 kcal/mol):

**C5H13N3O**

isomer: relative enthalpy (kcal/mol)
- NN[C@H]1C[C@@H]1NCCO: 1.5
- NN[C@H]1C[C@H]1NCCO: 0.0

**C6H10ClNO2**

- O=C(O)[C@H]1CCC[C@@H](Cl)N1: 5.1
- O=C(O)[C@H]1CCC[C@H](Cl)N1: 0.0

**C7H9BrN2O**

- O/N=C\Cc1c[nH]c(CBr)c1: 0.3
- O/N=C/Cc1c[nH]c(CBr)c1: 0.0

**C8H11NOS**

- CO/C(C)=N\Cc1cccs1: 4.1
- CO/C(C)=N/Cc1cccs1: 0.0

**C15H21NO**

- CC(=O)N[C@H]1CCC[C@H](Cc2ccccc2)C1: 0.6
- CC(=O)N[C@H]1CCC[C@@H](Cc2ccccc2)C1: 0.0

**C10H20**

- CC[C@H]1CCC[C@H](CC)C1: 1.7
- CC[C@H]1CCC[C@@H](CC)C1: 0.0